Calculated bond lengths and angles (isolated molecules, atoms numbered as in the SMILES, hydrogens last):

O=C(Nc1cnc2snnc2n1)c1ccncc1

bond: length (Å)
O1=C2: 1.214
C2-N3: 1.373
N3-C4: 1.393
C4:C5: 1.426
C5:N6: 1.320
N6:C7: 1.339
C7:S8: 1.706
S8:N9: 1.718
N9:N10: 1.273
N10:C11: 1.378
C11:N12: 1.335
C2-C13: 1.497
C13:C14: 1.391
C14:C15: 1.391
C15:N16: 1.333
N16:C17: 1.336
C17:C18: 1.388
N12:C4: 1.319
C18:C13: 1.390
C11:C7: 1.398

angle: value (degrees)
O1-C2-N3: 123.8
O1-C2-C13: 121.8
N3-C2-C13: 114.4
C2-N3-C4: 128.3
N3-C4-C5: 123.2
N3-C4-N12: 113.8
C5-C4-N12: 123.0
C4-C5-N6: 121.7
C5-N6-C7: 115.2
N6-C7-S8: 129.3
N6-C7-C11: 122.8
S8-C7-C11: 107.9
C7-S8-N9: 91.2
S8-N9-N10: 113.8

O=C(Nc1cnc[nH]1)[C@]12CCCC[C@H]1CCNC2

bond: length (Å)
O1=C2: 1.225
C2-N3: 1.360
N3-C4: 1.394
C4:C5: 1.369
C5:N6: 1.377
N6:C7: 1.310
C7:N8: 1.363
C2-C9: 1.533
C9-C10: 1.534
C10-C11: 1.527
C11-C12: 1.525
C12-C13: 1.526
C13-C14: 1.530
C14-C15: 1.530
C15-C16: 1.519
C16-N17: 1.458
N17-C18: 1.454
N8:C4: 1.365
C14-C9: 1.545
C18-C9: 1.542

angle: value (degrees)
O1-C2-N3: 121.6
O1-C2-C9: 122.0
N3-C2-C9: 116.3
C2-N3-C4: 125.4
N3-C4-C5: 130.6
N3-C4-N8: 122.9
C5-C4-N8: 106.5
C4-C5-N6: 109.5
C5-N6-C7: 105.5
N6-C7-N8: 112.0
C7-N8-C4: 106.5
C2-C9-C10: 113.7
C2-C9-C14: 108.2
C2-C9-C18: 105.0